Isomers, computed (isolated molecules, 298.15 K)

C17H29N5O2 (±0.3 kcal/mol)

isomer,ΔH relative to the lowest isomer listed (kcal/mol)
O=C(N[C@@H]1C[C@@H]2CNCC[C@@H]2CN1)N[C@]12COCC[C@]13CCN[C@@H]32,0.0
O=C(N[C@@H]1C[C@@H]2CNCC[C@@H]2CN1)N[C@]12COCC[C@@]13CCN[C@H]32,32.8

C10H9F3O2 (±0.2 kcal/mol)

isomer,ΔH relative to the lowest isomer listed (kcal/mol)
FC(F)(F)O/C(=C/c1ccco1)C1CC1,0.7
FC(F)(F)O/C(=C\c1ccco1)C1CC1,0.0

C8H13OP (±0.2 kcal/mol)

isomer,ΔH relative to the lowest isomer listed (kcal/mol)
C#C[C@@H]1OCC[C@H]1P(C)C,0.0
C#C[C@@H]1OCC[C@@H]1P(C)C,0.8

C9H12N2O (±0.5 kcal/mol)

isomer,ΔH relative to the lowest isomer listed (kcal/mol)
NC[C@@H](C=O)c1ccc(N)cc1,20.7
N=C(CO)Cc1ccc(N)cc1,20.4
CCc1ccnc(CC(C)=O)n1,13.8
CNC(=O)Nc1ccc(C)cc1,0.0